Distorted molecules: computed positions (Å) and forces (kcal/mol/Å, ±0.2); atoms in the order of the SMILES, hydrogens last

**C[C@@H](Cc1ccco1)OC(=O)CCCl**

Energy above the relaxed shape: 48.0 kcal/mol

atom x y z Fx Fy Fz
C1 -1.950 0.760 1.645 -0.1 -0.7 0.2
C2 -1.618 -0.108 0.455 -0.5 -0.9 -2.6
C3 -1.351 0.674 -0.832 -0.4 0.2 -0.2
C4 -0.280 1.693 -0.709 1.0 -0.1 -0.2
C5 1.063 1.660 -0.906 -0.8 0.4 0.0
C6 1.554 2.966 -0.578 -0.7 0.4 0.1
C7 0.470 3.691 -0.209 1.1 -0.3 -0.2
O8 -0.658 2.934 -0.280 -0.6 0.1 0.1
O9 -0.430 -0.847 0.824 16.4 -11.2 2.6
C10 -0.191 -1.969 0.139 -48.8 -11.6 -24.0
O11 -0.900 -2.406 -0.733 -32.0 14.0 -26.5
C12 0.885 -2.859 0.455 122.4 151.7 129.3
C13 1.814 -3.289 -0.534 -3.2 -44.0 -60.3
Cl14 2.497 -2.040 -1.618 -5.3 0.4 8.6
H15 -1.127 1.434 1.866 0.5 0.4 0.3
H16 -2.836 1.357 1.431 0.4 -0.4 -0.2
H17 -2.145 0.142 2.519 -0.1 0.1 -0.1
H18 -2.409 -0.831 0.259 0.1 -0.3 -0.2
H19 -2.281 1.164 -1.127 0.1 -0.2 0.1
H20 -1.091 -0.034 -1.616 0.0 0.0 0.2
H21 1.628 0.808 -1.241 0.2 -0.3 0.2
H22 2.569 3.317 -0.619 0.0 -0.1 0.0
H23 0.334 4.708 0.108 0.0 0.0 0.0
H24 1.699 -1.935 1.147 -44.0 -50.9 -32.5
H25 0.772 -3.426 1.318 -16.2 -38.1 23.2
H26 1.144 -3.893 -1.138 15.1 -11.6 -23.4
H27 2.649 -3.887 -0.184 -4.6 2.8 5.6

**CC#C[C@@H](C=O)/C=C/C=O**

Energy above the relaxed shape: 32.6 kcal/mol

atom x y z Fx Fy Fz
C1 2.082 -2.669 0.136 0.1 0.3 -0.7
C2 0.921 -1.789 0.235 -0.6 0.3 -0.1
C3 -0.036 -1.059 0.300 1.5 -1.1 2.0
C4 -1.182 -0.164 0.432 -6.4 11.3 12.9
C5 -1.520 0.030 1.914 -55.0 153.3 62.3
O6 -1.982 1.276 2.472 66.4 -179.5 -80.5
C7 -1.037 1.155 -0.268 0.5 2.3 -2.1
C8 -0.025 1.491 -1.073 -0.3 -1.7 0.9
C9 0.003 2.819 -1.697 -0.5 0.9 -0.1
O10 0.880 3.197 -2.441 0.1 -0.4 0.0
H11 1.859 -3.530 -0.490 -0.1 0.0 0.1
H12 2.926 -2.138 -0.300 -0.2 0.0 0.2
H13 2.376 -3.027 1.120 -0.1 0.0 0.3
H14 -2.067 -0.672 0.021 -0.5 0.1 0.3
H15 -1.397 -0.875 2.531 -4.9 14.5 3.7
H16 -1.828 1.869 -0.074 -0.3 -0.4 0.8
H17 0.794 0.817 -1.285 0.2 0.0 0.0
H18 -0.846 3.478 -1.439 0.1 -0.1 -0.1

**CC#C[C@@H](C#N)C[SiH3]**

Energy above the relaxed shape: 6.3 kcal/mol

atom x y z Fx Fy Fz
C1 1.864 -2.539 0.327 4.8 39.9 -5.1
C2 0.928 -1.426 0.557 15.3 -24.3 -6.5
C3 0.130 -0.555 0.741 -6.9 21.3 5.7
C4 -0.761 0.593 0.924 -16.3 -11.1 -20.3
C5 -0.562 1.265 2.181 22.9 59.0 130.8
N6 -0.394 1.824 3.242 -17.3 -54.0 -106.5
C7 -0.652 1.621 -0.212 -21.9 -10.2 -24.9
Si8 -0.927 0.854 -1.944 -9.6 12.1 10.9
H9 1.682 -2.982 -0.631 -3.3 -8.4 -10.0
H10 1.766 -3.246 1.106 -0.7 -20.4 16.4
H11 2.882 -2.136 0.324 -3.2 -5.0 1.1
H12 -1.790 0.190 0.928 5.0 5.6 0.7
H13 -1.401 2.411 -0.081 3.0 -3.9 2.4
H14 0.304 2.086 -0.229 20.6 9.2 5.9
H15 -1.199 1.961 -2.908 1.3 -5.5 4.4
H16 0.248 0.109 -2.397 2.0 -4.0 -1.2
H17 -2.136 -0.002 -1.824 4.5 -0.5 -3.7

**C=C[C@@H]([SiH3])O/C=C\C(C)(C)C**

Energy above the relaxed shape: 11.9 kcal/mol

atom x y z Fx Fy Fz
C1 -0.766 1.940 2.337 0.3 15.9 4.9
C2 -1.255 0.813 2.812 0.4 -41.2 -41.2
C3 -1.309 -0.498 1.981 -10.0 46.2 19.1
Si4 -3.067 -0.868 1.463 3.7 -29.9 20.7
O5 -0.572 -0.410 0.801 10.0 -0.1 -20.9
C6 0.786 -0.477 0.943 -15.8 3.3 21.7
C7 1.623 -0.327 -0.054 34.5 -7.3 -34.1
C8 1.275 -0.126 -1.523 0.6 8.1 -11.0
C9 2.573 -0.012 -2.340 17.1 3.2 10.5
C10 0.435 -1.262 -2.079 13.3 -41.1 36.4
C11 0.460 1.152 -1.720 71.6 30.7 55.7
H12 -0.791 2.811 2.966 1.9 6.7 0.2
H13 -0.362 2.040 1.346 3.0 -2.4 -3.7
H14 -1.700 0.728 3.762 -8.2 2.1 26.3
H15 -0.937 -1.269 2.606 10.2 -24.6 15.5
H16 -3.914 -0.909 2.670 -1.3 2.2 0.4
H17 -3.483 0.114 0.555 -12.0 26.4 -22.1
H18 -3.118 -2.193 0.824 0.0 -1.6 -1.3
H19 1.129 -0.608 1.955 1.0 -2.9 5.6
H20 2.698 -0.461 0.176 -18.3 4.7 -0.6
H21 3.148 -0.956 -2.269 -3.9 10.5 2.0
H22 3.215 0.827 -1.937 -14.6 -19.7 -12.4
H23 2.388 0.143 -3.414 -2.3 3.6 9.0
H24 1.011 -2.232 -2.009 -15.0 19.0 2.9
H25 0.245 -1.136 -3.114 -10.3 8.7 -22.7
H26 -0.498 -1.357 -1.487 10.9 -1.3 -13.3
H27 0.299 1.374 -2.715 -15.1 3.9 -49.6
H28 -0.408 1.149 -1.129 -30.2 -1.2 11.4
H29 1.113 2.014 -1.334 -21.6 -21.9 -9.6